Bonds broken and formed, calculated (isolated molecules, 298.15 K, bond dissociation enthalpies in kcal/mol, from a machine-learned potential, ±0.5 kcal/mol)

CC(C)(C)CC(F)(F)F + hydrogen peroxide (OO) -> OCC(F)(F)F + tert-butanol (CC(C)(C)O): ΔH -52.9 kcal/mol
  broken: C-C in CC(C)(C)CC(F)(F)F 88.2, O-O in hydrogen peroxide (OO) 50.1
  formed: C-O in OCC(F)(F)F 95.1, C-O in tert-butanol (CC(C)(C)O) 96.1